Conformers of COc1ccc([C@@H]2C(=O)NC(=O)[C@H]2N(C)C)cc1, calculated (gas phase, atoms numbered as in the SMILES, hydrogens last, ±0.004 eV):

conformer	shape	relative energy (eV)
1	C1-O2-C3-C4 0°; C5-C6-C7-C8 14°; C11-C13-N14-C15 46°	0.000
2	C1-O2-C3-C4 180°; C5-C6-C7-C8 37°; C11-C13-N14-C15 -82°	0.005
3	C1-O2-C3-C4 -1°; C5-C6-C7-C8 -162°; C11-C13-N14-C15 46°	0.006
4	C1-O2-C3-C4 -179°; C5-C6-C7-C8 69°; C11-C13-N14-C15 176°	0.047
5	C1-O2-C3-C4 1°; C5-C6-C7-C8 -120°; C11-C13-N14-C15 -172°	0.049